Computed reaction thermochemistry (gas phase, 298.15 K, ±0.04 eV):

reaction	type	ΔH (eV)	ΔG (eV)
COCNS(=O)(=O)c1cccc(N(C)C)c1 + O[N+](=O)[O-] -> COCNS(=O)(=O)c1ccc([N+](=O)[O-])c(N(C)C)c1 + O	nitration of the aromatic ring with nitric acid	-0.952	-0.872
COCNS(=O)(=O)c1cccc(O)c1 + ClCl -> O=S(=O)(NCOCCl)c1cccc(O)c1 + Cl	chlorination of a saturated carbon	-1.397	-1.341